## Tautomeric equilibria (calculated, gas phase, 298.15 K, from a machine-learned potential, ±0.02 eV)

tautomer A,tautomer B,ΔH (A to B) (eV),ΔG (A to B) (eV)
CC(C)(C)COC(=O)C(N)C(N)=O,CC(C)(C)COC(=O)C(N)C(=N)O,0.586,0.575
CC(C)(C)COC(=O)C(N)C(N)=O,CC(C)(C)COC(O)=C(N)C(=N)O,0.895,0.933
CC(C)(C)COC(=O)C(N)C(N)=O,CC(C)(C)COC(O)=C(N)C(N)=O,0.387,0.381
CC(C)(C)COC(=O)C(N)C(N)=O,CC(C)(C)COC(=O)C(N)=C(N)O,0.259,0.272
CC(=O)Oc1cscc1C(C)=O,C=C(O)c1cscc1OC(C)=O,0.530,0.537
CC(=O)Oc1cscc1C(C)=O,C=C(O)Oc1cscc1C(=C)O,1.659,1.695
CC(=O)Oc1cscc1C(C)=O,C=C(O)Oc1cscc1C(C)=O,1.070,1.097